## Conformers (computed, isolated molecules, atoms numbered as in the SMILES, hydrogens last, machine-learned potential, ±0.4 kJ/mol)

### C#CN1C[C@@H]([N+](=O)[O-])CC1=O

conformer,shape,relative energy (kJ/mol)
1,C4-C5-N6-O7 95°,0.0
2,C4-C5-N6-O7 -118°,0.6

### C=C(C)/C=N/C(=O)CCC(C)=O

conformer,shape,relative energy (kJ/mol)
1,C1-C2-C4-N5 -178°; C4-N5-C6-O7 65°; N5-C6-C8-C9 151°; C6-C8-C9-C10 -62°; C8-C9-C10-C11 177°,0.0
2,C1-C2-C4-N5 -179°; C4-N5-C6-O7 63°; N5-C6-C8-C9 157°; C6-C8-C9-C10 -62°; C8-C9-C10-C11 171°,0.1
3,C1-C2-C4-N5 -179°; C4-N5-C6-O7 59°; N5-C6-C8-C9 160°; C6-C8-C9-C10 -62°; C8-C9-C10-C11 167°,0.3
4,C1-C2-C4-N5 -177°; C4-N5-C6-O7 57°; N5-C6-C8-C9 31°; C6-C8-C9-C10 59°; C8-C9-C10-C11 180°,6.5
5,C1-C2-C4-N5 -180°; C4-N5-C6-O7 -1°; N5-C6-C8-C9 179°; C6-C8-C9-C10 180°; C8-C9-C10-C11 180°,12.3

### C=Cc1cccc2nccnc12

conformer,shape,relative energy (kJ/mol)
1,C1-C2-C3-C4 24°,0.0
2,C1-C2-C3-C4 -180°,4.7